# Computed acidities (gas phase, 298.15 K, ±2 kJ/mol)

## CC(=O)OC(C)CC(F)(F)F

ion formed,atom,deprotonation enthalpy (kJ/mol)
[CH2-]C(=O)OC(C)CC(F)(F)F,C,1525.9

## CS(=O)(=O)C12CCCC1CCC2

ion formed,atom,deprotonation enthalpy (kJ/mol)
[CH2-]S(=O)(=O)C12CCCC1CCC2,C,1530.6